## Bond dissociation enthalpies of CCCNc1cccc(Cc2ccccc2)c1 (computed, gas phase, 298.15 K, from a machine-learned potential, ±0.6 kcal/mol)

bond: radicals formed | bond dissociation enthalpy (kcal/mol)
C-N: [CH2]CC + [NH]c1cccc(Cc2ccccc2)c1 | 73.1
C-C: [CH2]C + [CH2]Nc1cccc(Cc2ccccc2)c1 | 80.2
C-H: CCCNc1cccc([CH]c2ccccc2)c1 + [H] | 83.2
N-H: CCC[N]c1cccc(Cc2ccccc2)c1 + [H] | 88.1
C-C: [CH3] + [CH2]CNc1cccc(Cc2ccccc2)c1 | 89.8
C-C: CCCNc1c[c]ccc1 + [CH2]c1ccccc1 | 90.5
C-C: [CH2]c1cccc(NCCC)c1 + [c]1ccccc1 | 90.7
C-H: CC[CH]Nc1cccc(Cc2ccccc2)c1 + [H] | 91.0
C-H: C[CH]CNc1cccc(Cc2ccccc2)c1 + [H] | 98.1
C-N: CCC[NH] + [c]1cccc(Cc2ccccc2)c1 | 100.4
C-H: [CH2]CCNc1cccc(Cc2ccccc2)c1 + [H] | 100.9
C-H: CCCNc1c[c]cc(Cc2ccccc2)c1 + [H] | 112.3
C-H: CCCNc1cccc(Cc2c[c]ccc2)c1 + [H] | 112.3
C-H: CCCNc1cccc(Cc2[c]cccc2)c1 + [H] | 112.4
C-H: CCCNc1cccc(Cc2cc[c]cc2)c1 + [H] | 112.7
C-H: CCCNc1[c]ccc(Cc2ccccc2)c1 + [H] | 112.8
C-H: CCCNc1[c]c(Cc2ccccc2)ccc1 + [H] | 112.9
C-H: CCCNc1cc[c]c(Cc2ccccc2)c1 + [H] | 113.7